Calculated positions (bohr), relaxed molecules. Atoms in the order of the SMILES, hydrogens last

# CC(=O)NC/C(O)=C/N(C)C

Double bonds: C2=O3, C6=C8

Angles: C1–C2–O3 122°, C1–C2–N4 115°, O3–C2–N4 123°, C2–N4–C5 121°, N4–C5–C6 111°, C5–C6–O7 113°, C5–C6–C8 126°, O7–C6–C8 121°, C6–C8–N9 118°, C8–N9–C10 111°, C8–N9–C11 111°, C10–N9–C11 110°

C6=C8 Z: O7 and N9 on the same side

Positions:
C1 -1.765 3.855 6.502
C2 -1.944 3.755 3.658
O3 -1.044 5.402 2.325
N4 -3.227 1.739 2.703
C5 -3.301 1.257 0.007
C6 -1.489 -0.769 -0.728
O7 -2.011 -3.033 0.370
C8 0.493 -0.480 -2.264
N9 2.060 -2.626 -2.743
C10 2.059 -3.280 -5.423
C11 4.634 -2.185 -1.860
H12 0.216 4.019 7.024
H13 -2.731 5.546 7.158
H14 -2.582 2.209 7.422
H15 -3.668 0.309 3.868
H16 -2.818 3.014 -0.939
H17 -5.211 0.697 -0.527
H18 -0.680 -4.144 -0.238
H19 0.939 1.336 -3.105
H20 3.197 -4.970 -5.715
H21 2.840 -1.753 -6.592
H22 0.136 -3.658 -6.035
H23 4.599 -1.720 0.142
H24 5.549 -0.628 -2.882
H25 5.750 -3.891 -2.130

# COCc1ccc(-c2ccco2)cc1

Aromatic bonds: C4:C5, C4:C14, C5:C6, C6:C7, C7:C13, C8:C9, C8:O12, C9:C10, C10:C11, C11:O12, C13:C14

Angles: C1–O2–C3 112°, O2–C3–C4 113°, C3–C4–C5 120°, C3–C4–C14 121°, C5–C4–C14 119°, C4–C5–C6 121°, C5–C6–C7 121°, C6–C7–C8 120°, C6–C7–C13 119°, C8–C7–C13 121°, C7–C8–C9 133°, C7–C8–O12 117°, C9–C8–O12 110°, C8–C9–C10 107°, C9–C10–C11 106°, C10–C11–O12 111°, C8–O12–C11 107°, C7–C13–C14 120°, C4–C14–C13 121°

Positions:
C1 5.797 -0.601 5.049
O2 3.726 -1.826 6.202
C3 2.483 -3.487 4.523
C4 1.116 -2.139 2.419
C5 -0.438 -0.076 2.961
C6 -1.719 1.169 1.049
C7 -1.489 0.377 -1.465
C8 -2.841 1.699 -3.463
C9 -4.454 3.707 -3.476
C10 -5.158 4.111 -6.050
C11 -3.927 2.323 -7.409
O12 -2.509 0.837 -5.870
C13 0.063 -1.683 -2.009
C14 1.356 -2.914 -0.079
H15 6.666 0.588 6.480
H16 7.183 -1.980 4.374
H17 5.198 0.570 3.459
H18 1.143 -4.535 5.684
H19 3.830 -4.838 3.717
H20 -0.614 0.559 4.896
H21 -2.913 2.764 1.506
H22 -5.070 4.767 -1.856
H23 -6.410 5.532 -6.786
H24 -3.859 1.873 -9.387
H25 0.267 -2.305 -3.941
H26 2.570 -4.495 -0.533

# C=C(C)/C=C/C=C/C=C/C(F)(F)F

Double bonds: C1=C2, C4=C5, C6=C7, C8=C9

Angles: C1–C2–C3 122°, C1–C2–C4 120°, C3–C2–C4 119°, C2–C4–C5 125°, C4–C5–C6 123°, C5–C6–C7 124°, C6–C7–C8 123°, C7–C8–C9 123°, C8–C9–C10 123°, C9–C10–F11 111°, C9–C10–F12 111°, C9–C10–F13 113°, F11–C10–F12 106°, F11–C10–F13 107°, F12–C10–F13 107°

C4=C5 E: C2 and C6 on opposite sides
C6=C7 E: C5 and C8 on opposite sides
C8=C9 E: C7 and C10 on opposite sides

Positions:
C1 -8.188 0.308 3.136
C2 -5.921 1.328 2.630
C3 -5.323 4.023 3.279
C4 -3.982 -0.202 1.417
C5 -1.643 0.610 0.812
C6 0.219 -0.973 -0.394
C7 2.562 -0.182 -1.008
C8 4.405 -1.793 -2.218
C9 6.735 -1.027 -2.831
C10 8.618 -2.696 -4.078
F11 9.364 -1.741 -6.306
F12 10.712 -2.939 -2.667
F13 7.739 -5.021 -4.517
H14 -8.599 -1.636 2.661
H15 -9.666 1.396 4.034
H16 -3.721 4.128 4.573
H17 -6.934 4.932 4.169
H18 -4.820 5.093 1.592
H19 -4.493 -2.139 0.979
H20 -1.091 2.538 1.229
H21 -0.323 -2.905 -0.818
H22 3.119 1.745 -0.587
H23 3.843 -3.717 -2.640
H24 7.393 0.871 -2.452

# N#CCCO/C=C\C(N)=O

Double bonds: C6=C7, C8=O10
Triple bond: N1#C2

Angles: N1–C2–C3 178°, C2–C3–C4 111°, C3–C4–O5 107°, C4–O5–C6 115°, O5–C6–C7 123°, C6–C7–C8 129°, C7–C8–N9 118°, C7–C8–O10 120°, N9–C8–O10 122°

C6=C7 Z: O5 and C8 on the same side

Positions:
N1 -3.999 -3.445 -3.001
C2 -2.281 -2.347 -3.780
C3 -0.091 -0.918 -4.679
C4 0.407 1.350 -2.997
O5 0.768 0.404 -0.517
C6 1.483 2.151 1.227
C7 1.238 1.805 3.712
C8 0.097 -0.364 5.081
N9 -1.020 -2.200 3.687
O10 0.186 -0.439 7.385
H11 1.547 -2.164 -4.674
H12 -0.429 -0.303 -6.614
H13 2.100 2.339 -3.639
H14 -1.191 2.652 -3.031
H15 2.341 3.849 0.464
H16 1.965 3.260 4.939
H17 -1.914 -3.578 4.632
H18 -1.206 -2.058 1.807

# CC(C)(C)CC(=O)/N=C\C1CCC1

Double bonds: C6=O7, N8=C9

Angles: C1–C2–C3 109°, C1–C2–C4 110°, C1–C2–C5 111°, C3–C2–C4 109°, C3–C2–C5 107°, C4–C2–C5 111°, C2–C5–C6 118°, C5–C6–O7 126°, C5–C6–N8 113°, O7–C6–N8 121°, C6–N8–C9 120°, N8–C9–C10 127°, C9–C10–C11 118°, C9–C10–C13 117°, C11–C10–C13 88°, C10–C11–C12 88°, C11–C12–C13 88°, C10–C13–C12 88°

N8=C9 Z: C6 and C10 on the same side

Positions:
C1 3.005 -2.283 -2.604
C2 2.695 -3.844 -0.195
C3 1.903 -6.527 -0.915
C4 5.195 -3.966 1.245
C5 0.596 -2.754 1.470
C6 0.890 -0.062 2.379
O7 2.725 1.265 2.064
N8 -1.185 0.757 3.829
C9 -2.741 2.339 2.903
C10 -2.692 3.469 0.327
C11 -5.237 3.989 -1.016
C12 -4.103 6.486 -2.014
C13 -2.157 6.348 0.152
H14 4.391 -3.169 -3.845
H15 3.641 -0.375 -2.179
H16 1.220 -2.173 -3.635
H17 1.673 -7.706 0.763
H18 3.336 -7.398 -2.114
H19 0.118 -6.526 -1.947
H20 4.983 -5.077 2.971
H21 5.854 -2.087 1.753
H22 6.632 -4.876 0.081
H23 -1.213 -2.839 0.465
H24 0.339 -3.919 3.157
H25 -4.265 2.973 4.137
H26 -1.399 2.446 -0.908
H27 -6.720 4.353 0.368
H28 -5.900 2.596 -2.373
H29 -5.328 8.130 -2.109
H30 -3.195 6.211 -3.841
H31 -0.213 6.908 -0.205
H32 -2.846 7.313 1.837

# S/C=C\c1cccs1

Double bond: C2=C3
Aromatic bonds: C4:C5, C4:S8, C5:C6, C6:C7, C7:S8

Angles: S1–C2–C3 126°, C2–C3–C4 128°, C3–C4–C5 132°, C3–C4–S8 118°, C5–C4–S8 110°, C4–C5–C6 113°, C5–C6–C7 113°, C6–C7–S8 111°, C4–S8–C7 93°

C2=C3 Z: S1 and C4 on the same side

Positions:
S1 -0.021 1.007 -5.176
C2 2.181 -0.924 -3.642
C3 2.229 -1.428 -1.153
C4 0.527 -0.531 0.795
C5 -1.586 0.989 0.694
C6 -2.702 1.388 3.098
C7 -1.442 0.175 4.999
S8 1.106 -1.453 3.874
H9 0.953 0.716 -7.484
H10 3.603 -1.752 -4.846
H11 3.732 -2.663 -0.522
H12 -2.328 1.797 -1.021
H13 -4.370 2.520 3.403
H14 -1.880 0.157 6.985

# O=[N+]([O-])NC/C=C/CF

Double bonds: O1=N2, C6=C7

Angles: O1–N2–O3 127°, O1–N2–N4 118°, O3–N2–N4 116°, N2–N4–C5 117°, N4–C5–C6 116°, C5–C6–C7 125°, C6–C7–C8 124°, C7–C8–F9 111°

C6=C7 E: C5 and C8 on opposite sides

Positions:
O1 -1.519 0.394 -4.792
N2 -2.781 -0.792 -3.285
O3 -3.560 -2.949 -3.539
N4 -3.520 0.433 -1.094
C5 -1.853 2.401 -0.169
C6 0.613 1.513 0.913
C7 1.385 -0.874 0.998
C8 3.861 -1.682 2.080
F9 5.203 0.361 2.997
H10 -4.052 -0.913 0.151
H11 -2.929 3.421 1.263
H12 -1.524 3.714 -1.717
H13 1.829 2.980 1.661
H14 0.242 -2.403 0.249
H15 5.019 -2.603 0.645
H16 3.582 -3.000 3.641

# CO[C@H]1CC[C@H](C(C)=O)C1

Double bond: C7=O9

Angles: C1–O2–C3 113°, O2–C3–C4 107°, O2–C3–C10 112°, C4–C3–C10 103°, C3–C4–C5 103°, C4–C5–C6 104°, C5–C6–C7 108°, C5–C6–C10 106°, C7–C6–C10 113°, C6–C7–C8 116°, C6–C7–O9 122°, C8–C7–O9 122°, C3–C10–C6 106°

C6 [C@H]: H19, C7, C10 anticlockwise seen from C5

Positions:
C1 1.384 5.143 -3.434
O2 -0.182 3.013 -3.144
C3 -1.023 2.673 -0.616
C4 -3.090 0.687 -0.682
C5 -1.621 -1.765 -1.075
C6 0.790 -1.414 0.574
C7 0.441 -2.920 2.986
C8 1.193 -5.666 2.862
O9 -0.454 -2.008 4.886
C10 1.002 1.449 1.043
H11 0.406 6.866 -2.838
H12 3.138 4.976 -2.353
H13 1.847 5.289 -5.429
H14 -1.669 4.490 0.134
H15 -4.042 0.661 1.147
H16 -4.474 1.058 -2.154
H17 -2.707 -3.436 -0.548
H18 -1.086 -1.951 -3.052
H19 2.430 -2.160 -0.424
H20 0.569 -6.521 1.096
H21 3.251 -5.781 2.900
H22 0.427 -6.687 4.468
H23 0.593 1.834 3.024
H24 2.883 2.169 0.623